**Electron affinities of radicals, calculated (isolated molecules, 298.15 K, from a machine-learned potential, ±2 kJ/mol)**

{"radical": "O=S(=O)(Nc1cccc2c1CCOC2)[C]1CCCN1", "anion": "O=S(=O)(Nc1cccc2c1CCOC2)[C-]1CCCN1", "electron_affinity_kj_per_mol": 144}
{"radical": "O=C([CH]c1ccco1)COc1ccccc1", "anion": "O=C([CH-]c1ccco1)COc1ccccc1", "electron_affinity_kj_per_mol": 186}
{"radical": "O=C([CH]Oc1ccccc1)Cc1ccco1", "anion": "O=C([CH-]Oc1ccccc1)Cc1ccco1", "electron_affinity_kj_per_mol": 201}
{"radical": "[CH2]S(=O)(=O)c1ncccc1C(C)C", "anion": "[CH2-]S(=O)(=O)c1ncccc1C(C)C", "electron_affinity_kj_per_mol": 227}
{"radical": "C=NC(=O)CCC[O]", "anion": "C=NC(=O)CCC[O-]", "electron_affinity_kj_per_mol": 234}
{"radical": "[CH2]C(=O)CCC(F)CS(C)(=O)=O", "anion": "[CH2-]C(=O)CCC(F)CS(C)(=O)=O", "electron_affinity_kj_per_mol": 235}
{"radical": "CC(=O)[CH]CC(F)CS(C)(=O)=O", "anion": "CC(=O)[CH-]CC(F)CS(C)(=O)=O", "electron_affinity_kj_per_mol": 239}
{"radical": "C=NC(=O)[CH]CCO", "anion": "C=NC(=O)[CH-]CCO", "electron_affinity_kj_per_mol": 241}
{"radical": "[CH2]S(=O)(=O)CC(F)CCC(C)=O", "anion": "[CH2-]S(=O)(=O)CC(F)CCC(C)=O", "electron_affinity_kj_per_mol": 255}
{"radical": "CC(=O)CCC(F)[CH]S(C)(=O)=O", "anion": "CC(=O)CCC(F)[CH-]S(C)(=O)=O", "electron_affinity_kj_per_mol": 262}
{"radical": "O=C([CH]Br)OC(=O)CCF", "anion": "O=C([CH-]Br)OC(=O)CCF", "electron_affinity_kj_per_mol": 266}
{"radical": "O[SiH2]OC[S]", "anion": "O[SiH2]OC[S-]", "electron_affinity_kj_per_mol": 275}
{"radical": "O=C([CH]CF)OC(=O)CBr", "anion": "O=C([CH-]CF)OC(=O)CBr", "electron_affinity_kj_per_mol": 292}
{"radical": "O=S(=O)([N]c1cccc2c1CCOC2)C1CCCN1", "anion": "O=S(=O)([N-]c1cccc2c1CCOC2)C1CCCN1", "electron_affinity_kj_per_mol": 299}
{"radical": "[O][SiH2]OCS", "anion": "[O-][SiH2]OCS", "electron_affinity_kj_per_mol": 359}
{"radical": "[O]C(=O)N1CCN=N1", "anion": "O=C([O-])N1CCN=N1", "electron_affinity_kj_per_mol": 381}